Computed weakest bonds of unstable molecules (gas phase, 298.15 K, from a machine-learned potential, ±0.019 eV)

molecule	weakest bond	bond dissociation enthalpy (eV)
COOCBr	O-O	1.647
CC(=O)OOCB(O)O	O-O	1.513